A distorted molecule: calculated positions (Å) and forces (eV/Å, ±0.009); atoms in the order of the SMILES, hydrogens last

# Cc1ccc(-c2ccc(S(C)(=O)=O)s2)cc1

Energy above the relaxed shape: 2.434 eV

atom x y z Fx Fy Fz
C1 0.317 0.550 5.229 -1.611 -0.058 5.873
C2 0.304 0.301 3.852 -0.177 -0.046 -3.571
C3 0.616 1.375 3.002 -2.319 -8.791 -7.356
C4 0.549 1.163 1.504 0.316 -1.724 3.743
C5 0.250 -0.172 0.967 1.188 4.430 0.053
C6 0.361 -0.337 -0.464 -0.941 2.605 1.117
C7 0.571 -1.434 -1.128 0.886 -6.998 -0.480
C8 0.434 -1.413 -2.533 0.049 2.273 1.316
C9 0.179 -0.102 -2.872 0.359 -0.675 -1.392
S10 0.049 0.502 -4.499 -3.448 -0.185 1.031
C11 -1.721 0.437 -4.796 0.537 1.416 -0.755
O12 0.363 1.875 -4.520 1.090 1.388 -0.009
O13 0.579 -0.464 -5.359 1.678 -1.383 -1.458
S14 0.052 0.943 -1.569 -0.130 0.925 0.682
C15 -0.092 -1.147 1.816 0.253 0.289 5.348
C16 -0.039 -0.936 3.302 0.141 1.046 -3.783
H17 1.221 0.174 5.730 -0.072 0.181 -0.175
H18 -0.550 -0.016 5.816 1.614 1.099 -1.289
H19 0.203 1.632 5.535 0.186 -1.116 -0.571
H20 0.798 2.252 3.249 1.718 7.646 2.807
H21 0.897 1.968 0.878 -0.165 0.054 -0.231
H22 0.784 -2.473 -0.620 -0.374 2.270 -0.767
H23 0.576 -2.229 -3.165 0.166 -0.908 -1.023
H24 -2.224 1.069 -4.040 0.161 -0.160 -0.779
H25 -1.810 0.771 -5.882 -0.122 -0.079 1.540
H26 -2.057 -0.562 -4.733 -0.279 -1.085 0.158
H27 -0.389 -2.097 1.528 -0.439 -1.578 -0.795
H28 -0.340 -1.741 3.905 -0.265 -0.836 0.767